## Calculated vibrations (gas phase, harmonic)

### CC(C)[C@]1(NNCO)c2conc2[C@@H](NN)[C@@H]1S(N)(=O)=O, C10H20N6O4S

Vibrational wavenumbers, cm⁻¹: 40, 56, 69, 90, 91, 98, 103, 113, 131, 137, 166, 168, 218, 222, 243, 244, 258, 263, 274, 292, 306, 340, 352, 357, 360, 388, 391, 433, 457, 489, 504, 522, 562, 585, 593, 600, 677, 700, 709, 746, 804, 821, 840, 852, 868, 887, 892, 914, 934, 942, 957, 974, 977, 987, 1001, 1037, 1050, 1082, 1102, 1110, 1119, 1133, 1140, 1143, 1158, 1178, 1194, 1196, 1206, 1215, 1236, 1256, 1278, 1300, 1322, 1339, 1348, 1374, 1376, 1386, 1406, 1409, 1423, 1430, 1453, 1467, 1495, 1498, 1502, 1516, 1523, 1530, 1546, 1550, 1618, 1665, 1674, 3029, 3035, 3041, 3046, 3065, 3081, 3082, 3105, 3115, 3127, 3160, 3290, 3446, 3448, 3456, 3469, 3472, 3587, 3597, 3831
Zero-point energy: 888 kJ/mol
Entropy at 298.15 K (vibrations below 60 cm^-1 counted as 60): 629.1 J/(mol K)
Rotational constants (GHz): 0.356, 0.263, 0.201

### CC(C)C1(NS(=O)(=O)c2cccc3cccnc23)CCCCCC1, C19H26N2O2S

Vibrational wavenumbers, cm⁻¹: 26, 39, 45, 78, 112, 121, 125, 134, 164, 173, 184, 216, 221, 254, 267, 275, 280, 295, 296, 314, 321, 326, 345, 379, 398, 430, 438, 454, 457, 471, 490, 508, 535, 544, 546, 556, 581, 604, 633, 656, 683, 692, 772, 790, 805, 812, 823, 840, 844, 854, 868, 890, 910, 934, 946, 947, 972, 972, 979, 984, 996, 1002, 1004, 1012, 1041, 1046, 1058, 1075, 1082, 1104, 1135, 1138, 1150, 1166, 1169, 1190, 1200, 1205, 1221, 1229, 1239, 1242, 1261, 1267, 1295, 1316, 1326, 1341, 1352, 1366, 1370, 1386, 1386, 1391, 1397, 1399, 1403, 1407, 1412, 1416, 1422, 1451, 1460, 1487, 1490, 1493, 1494, 1495, 1499, 1499, 1508, 1515, 1518, 1521, 1534, 1614, 1639, 1659, 3010, 3018, 3029, 3032, 3034, 3035, 3038, 3040, 3059, 3062, 3067, 3076, 3077, 3085, 3098, 3103, 3107, 3128, 3129, 3168, 3180, 3183, 3200, 3212, 3212, 3518
Zero-point energy: 1124 kJ/mol
Entropy at 298.15 K (vibrations below 60 cm^-1 counted as 60): 626.9 J/(mol K)
Rotational constants (GHz): 0.424, 0.156, 0.147

### CC(C)[C@]1(O)[C@H](C(F)(F)F)[C@]1(C)S, C8H13F3OS

Vibrational wavenumbers, cm⁻¹: 44, 83, 107, 114, 145, 168, 181, 206, 215, 243, 257, 262, 280, 291, 294, 313, 337, 374, 409, 462, 510, 530, 554, 634, 688, 705, 718, 837, 895, 914, 939, 949, 978, 1001, 1010, 1067, 1108, 1123, 1143, 1156, 1180, 1186, 1210, 1266, 1296, 1313, 1338, 1364, 1403, 1407, 1417, 1425, 1491, 1493, 1497, 1502, 1506, 1516, 1522, 2691, 3023, 3042, 3042, 3090, 3111, 3115, 3116, 3122, 3130, 3137, 3170, 3818
Zero-point energy: 533 kJ/mol
Entropy at 298.15 K (vibrations below 60 cm^-1 counted as 60): 499.7 J/(mol K)
Rotational constants (GHz): 0.814, 0.649, 0.524

### CC(C)[C@]1(O)[C@H](C(F)(F)F)[C@@]1(C)S, C8H13F3OS

Vibrational wavenumbers, cm⁻¹: 36, 72, 106, 117, 144, 185, 212, 217, 237, 242, 258, 260, 277, 300, 312, 322, 372, 416, 430, 463, 523, 540, 560, 663, 675, 705, 739, 826, 894, 906, 940, 944, 975, 987, 1012, 1068, 1106, 1116, 1148, 1160, 1177, 1202, 1209, 1255, 1307, 1317, 1353, 1359, 1403, 1419, 1425, 1429, 1477, 1492, 1500, 1503, 1508, 1509, 1526, 2682, 3038, 3042, 3049, 3108, 3111, 3117, 3118, 3128, 3137, 3161, 3163, 3701
Zero-point energy: 535 kJ/mol
Entropy at 298.15 K (vibrations below 60 cm^-1 counted as 60): 495.7 J/(mol K)
Rotational constants (GHz): 0.770, 0.664, 0.471

### CC(C)[C@]1(O)[C@@H](C(F)(F)F)[C@]1(C)S, C8H13F3OS

Vibrational wavenumbers, cm⁻¹: 11, 76, 94, 117, 140, 155, 199, 211, 217, 240, 244, 262, 273, 291, 296, 304, 329, 359, 409, 441, 524, 534, 554, 654, 667, 733, 748, 848, 882, 889, 935, 941, 976, 997, 1019, 1077, 1103, 1120, 1140, 1156, 1172, 1182, 1211, 1277, 1293, 1317, 1343, 1356, 1398, 1404, 1421, 1426, 1476, 1494, 1501, 1503, 1508, 1514, 1524, 2693, 3028, 3038, 3052, 3060, 3101, 3114, 3117, 3122, 3123, 3171, 3178, 3824
Zero-point energy: 533 kJ/mol
Entropy at 298.15 K (vibrations below 60 cm^-1 counted as 60): 503.1 J/(mol K)
Rotational constants (GHz): 0.886, 0.582, 0.456

### CC(C)[C@]1(O)[C@@H](C(F)(F)F)[C@@]1(C)S, C8H13F3OS

Vibrational wavenumbers, cm⁻¹: 31, 70, 97, 115, 139, 175, 214, 219, 232, 243, 253, 260, 274, 303, 307, 313, 360, 424, 437, 460, 528, 533, 557, 626, 696, 702, 757, 837, 888, 922, 936, 945, 978, 986, 1011, 1066, 1100, 1130, 1151, 1159, 1180, 1198, 1209, 1246, 1305, 1325, 1349, 1363, 1402, 1408, 1421, 1424, 1488, 1491, 1496, 1501, 1506, 1508, 1526, 2688, 3038, 3040, 3041, 3056, 3111, 3115, 3118, 3127, 3130, 3133, 3157, 3711
Zero-point energy: 534 kJ/mol
Entropy at 298.15 K (vibrations below 60 cm^-1 counted as 60): 497.9 J/(mol K)
Rotational constants (GHz): 0.882, 0.610, 0.467